# Computed conformers (gas phase, atoms numbered as in the SMILES, hydrogens last, from a machine-learned potential, ±0.4 kJ/mol)

## COC(=O)N(C(=O)n1nnnc1Br)c1cccnc1

| conformer | shape | ΔE (kJ/mol) |
| --- | --- | --- |
| 1 | C1-O2-C3-O4 -1°; O2-C3-N5-C6 165°; C3-N5-C6-O7 150°; N5-C6-N8-N9 -37°; C3-N5-C14-C15 120° | 0.00 |
| 2 | C1-O2-C3-O4 -1°; O2-C3-N5-C6 167°; C3-N5-C6-O7 148°; N5-C6-N8-N9 -37°; C3-N5-C14-C15 -68° | 0.88 |
| 3 | C1-O2-C3-O4 -12°; O2-C3-N5-C6 -25°; C3-N5-C6-O7 155°; N5-C6-N8-N9 -33°; C3-N5-C14-C15 124° | 1.14 |
| 4 | C1-O2-C3-O4 -12°; O2-C3-N5-C6 -23°; C3-N5-C6-O7 153°; N5-C6-N8-N9 -32°; C3-N5-C14-C15 -60° | 1.61 |

## NC(N)Cc1ccc(F)cc1

| conformer | shape | ΔE (kJ/mol) |
| --- | --- | --- |
| 1 | H12-N1-C2-N3 59°; N1-C2-N3-H15 -60°; N1-C2-C4-C5 -65°; C2-C4-C5-C6 90° | 0.00 |
| 2 | H12-N1-C2-N3 64°; N1-C2-N3-H15 -69°; N1-C2-C4-C5 62°; C2-C4-C5-C6 79° | 1.07 |
| 3 | H12-N1-C2-N3 70°; N1-C2-N3-H15 50°; N1-C2-C4-C5 64°; C2-C4-C5-C6 87° | 2.78 |
| 4 | H12-N1-C2-N3 174°; N1-C2-N3-H15 -46°; N1-C2-C4-C5 58°; C2-C4-C5-C6 75° | 4.46 |
| 5 | H12-N1-C2-N3 74°; N1-C2-N3-H15 -180°; N1-C2-C4-C5 72°; C2-C4-C5-C6 99° | 6.72 |

## CC(C)CC#CB(O)O

| conformer | shape | ΔE (kJ/mol) |
| --- | --- | --- |
| 1 | C1-C2-C4-C5 61°; C6-B7-O8-H19 180°; C6-B7-O9-H20 0° | 0.00 |
| 2 | C1-C2-C4-C5 -62°; C6-B7-O8-H19 0°; C6-B7-O9-H20 -180° | 0.18 |
| 3 | C1-C2-C4-C5 62°; C6-B7-O8-H19 0°; C6-B7-O9-H20 180° | 0.88 |

## C#CC/C=C/OCC(=C)S

| conformer | shape | ΔE (kJ/mol) |
| --- | --- | --- |
| 1 | C2-C3-C4-C5 0°; C4-C5-O6-C7 1°; C5-O6-C7-C8 178°; O6-C7-C8-C9 129°; C7-C8-S10-H20 34° | 0.00 |
| 2 | C2-C3-C4-C5 2°; C4-C5-O6-C7 -2°; C5-O6-C7-C8 74°; O6-C7-C8-C9 -141°; C7-C8-S10-H20 -25° | 0.18 |
| 3 | C2-C3-C4-C5 -121°; C4-C5-O6-C7 2°; C5-O6-C7-C8 -74°; O6-C7-C8-C9 140°; C7-C8-S10-H20 25° | 2.03 |
| 4 | C2-C3-C4-C5 0°; C4-C5-O6-C7 176°; C5-O6-C7-C8 67°; O6-C7-C8-C9 -131°; C7-C8-S10-H20 -26° | 2.36 |

## c1ccc(/N=N/c2ccc3cccnc3c2)cc1

| conformer | shape | ΔE (kJ/mol) |
| --- | --- | --- |
| 1 | C3-C4-N5-N6 1°; N5-N6-C7-C8 0° | 0.00 |
| 2 | C3-C4-N5-N6 8°; N5-N6-C7-C8 6° | 0.25 |

## CC#CCO[N+](=O)[O-]

| conformer | shape | ΔE (kJ/mol) |
| --- | --- | --- |
| 1 | C3-C4-O5-N6 -74°; C4-O5-N6-O7 -7° | 0.00 |
| 2 | C3-C4-O5-N6 180°; C4-O5-N6-O7 0° | 1.94 |